Bond strengths (calculated, isolated molecules, 298.15 K, from a machine-learned potential, ±0.6 kcal/mol)

CC(=O)NC=CC#N

bond: radicals formed, bond dissociation enthalpy (kcal/mol)
C-C: [CH]=CNC(C)=O + [C]#N, 136.8
C-N: CC([NH])=O + [CH]=CC#N, 116.3
C-H: CC(=O)N[C]=CC#N + [H] (hydrogen atom), 115.2
C-H: CC(=O)NC=[C]C#N + [H] (hydrogen atom), 110.6
N-H: CC(=O)[N]C=CC#N + [H] (hydrogen atom), 98.1
C-H: [CH2]C(=O)NC=CC#N + [H] (hydrogen atom), 97.9
C-C: [CH3] (methyl radical) + N#CC=CN[C]=O, 91.2
C-N: C[C]=O (acetyl radical) + N#CC=C[NH], 84.1

CC(=O)CC(O)CCc1ccccc1

C-H: CC(=O)CC(O)CCc1cc[c]cc1 + [H] (hydrogen atom), 112.8
C-H: CC(=O)CC(O)CCc1c[c]ccc1 + [H] (hydrogen atom), 112.3
C-H: CC(=O)CC(O)CCc1[c]cccc1 + [H] (hydrogen atom), 112.3
O-H: CC(=O)CC([O])CCc1ccccc1 + [H] (hydrogen atom), 108.7
C-C: [CH2]CC(O)CC(C)=O + [c]1ccccc1 (phenyl radical), 103.5
C-H: CC(=O)CC(O)[CH]Cc1ccccc1 + [H] (hydrogen atom), 99.9
C-H: [CH2]C(=O)CC(O)CCc1ccccc1 + [H] (hydrogen atom), 97.5
C-O: CC(=O)C[CH]CCc1ccccc1 + [OH] (hydroxyl radical), 97.0
C-H: CC(=O)[CH]C(O)CCc1ccccc1 + [H] (hydrogen atom), 94.0
C-H: CC(=O)C[C](O)CCc1ccccc1 + [H] (hydrogen atom), 93.6
C-H: CC(=O)CC(O)C[CH]c1ccccc1 + [H] (hydrogen atom), 90.6
C-C: CC(=O)C[CH]O + [CH2]Cc1ccccc1, 87.8
C-C: C[C]=O (acetyl radical) + [CH2]C(O)CCc1ccccc1, 86.7
C-C: [CH3] (methyl radical) + O=[C]CC(O)CCc1ccccc1, 85.7
C-C: [CH2]C(C)=O + O[CH]CCc1ccccc1, 83.9
C-C: [CH2]C(O)CC(C)=O + [CH2]c1ccccc1 (benzyl radical), 79.4

N#Cc1ccc(C=CC=Cc2cccs2)cc1

C-C: [C]#N + [c]1ccc(C=CC=Cc2cccs2)cc1, 134.4
C-C: [CH]=CC=Cc1ccc(C#N)cc1 + [c]1cccs1, 124.9
C-C: [CH]=Cc1ccc(C#N)cc1 + [CH]=Cc1cccs1, 119.5
C-C: N#Cc1cc[c]cc1 + [CH]=CC=Cc1cccs1, 119.4
C-H: N#Cc1ccc(C=CC=Cc2cc[c]s2)cc1 + [H] (hydrogen atom), 117.6
C-H: N#Cc1ccc(C=CC=Cc2[c]ccs2)cc1 + [H] (hydrogen atom), 115.7
C-H: N#Cc1ccc(C=CC=Cc2c[c]cs2)cc1 + [H] (hydrogen atom), 115.6
C-H: N#Cc1[c]cc(C=CC=Cc2cccs2)cc1 + [H] (hydrogen atom), 114.2
C-H: N#Cc1c[c]c(C=CC=Cc2cccs2)cc1 + [H] (hydrogen atom), 112.5
C-H: N#Cc1ccc([C]=CC=Cc2cccs2)cc1 + [H] (hydrogen atom), 105.0
C-H: N#Cc1ccc(C=CC=[C]c2cccs2)cc1 + [H] (hydrogen atom), 104.5
C-H: N#Cc1ccc(C=C[C]=Cc2cccs2)cc1 + [H] (hydrogen atom), 99.1
C-H: N#Cc1ccc(C=[C]C=Cc2cccs2)cc1 + [H] (hydrogen atom), 96.8